# Computed enthalpies of isomers of C13H15N5S (isolated molecules, 298.15 K, ±0.013 eV)

isomer: ΔH relative to the lowest isomer listed (eV)
C(=N\[C@H]1CCNSCC1)/c1cnc2ncccc2n1: 0.000
C(=N/[C@H]1CCNSCC1)/c1cnc2ncccc2n1: 0.248